Distorted molecules, computed positions (Å) and forces (eV/Å, ±0.009). Atoms in the order of the SMILES, hydrogens last

# COCCCP(=O)(OC)OC

Energy above the relaxed shape: 3.823 eV

atom x y z Fx Fy Fz
C1 2.498 -0.989 -1.496 0.999 -0.007 -2.193
O2 1.144 -0.865 -1.872 -0.393 -1.560 2.608
C3 0.359 -1.649 -0.819 2.912 1.988 0.229
C4 -1.041 -1.328 -1.110 -1.827 -3.820 0.176
C5 -1.295 0.102 -0.956 -4.017 1.805 -5.932
P6 -1.199 0.921 0.483 1.561 6.061 3.085
O7 -1.851 2.309 0.601 1.615 -3.550 -0.661
O8 0.485 1.048 0.787 -4.568 -2.951 1.524
C9 1.075 2.012 0.133 8.361 -1.131 -3.173
O10 -1.642 -0.095 1.552 0.544 -0.177 1.872
C11 -1.533 0.428 2.971 -7.337 -6.530 -1.849
H12 2.884 -2.029 -1.564 -0.296 0.441 -0.310
H13 3.096 -0.304 -2.137 -0.388 -0.721 0.011
H14 2.735 -0.665 -0.530 -0.267 0.586 1.849
H15 0.753 -1.381 0.264 -1.045 0.234 -2.105
H16 0.651 -2.667 -0.865 -0.069 -1.204 -0.704
H17 -1.382 -1.792 -2.120 0.831 1.266 1.436
H18 -1.645 -1.968 -0.378 0.500 1.105 -0.671
H19 -0.871 0.714 -1.854 -0.146 -0.905 1.921
H20 -2.458 0.358 -1.209 2.179 -0.844 0.592
H21 0.741 2.923 0.150 -2.723 5.069 0.979
H22 1.238 1.884 -1.022 -0.238 -0.614 1.746
H23 2.237 2.132 0.593 -2.828 -0.402 -1.294
H24 -0.628 0.503 3.256 6.325 0.826 1.692
H25 -2.163 1.224 3.007 -1.254 2.498 0.377
H26 -2.084 -0.504 3.555 1.568 2.538 -1.202

# Nc1ccc(/C=C/S)cc1

Energy above the relaxed shape: 0.410 eV

atom x y z Fx Fy Fz
N1 -1.441 0.780 3.216 1.627 0.868 -0.166
C2 -0.821 0.593 1.994 -0.516 -2.435 -0.364
C3 -0.003 1.503 1.403 0.437 2.478 0.890
C4 0.621 1.293 0.207 -0.162 -1.411 -1.248
C5 0.448 0.094 -0.495 -0.165 -1.481 1.004
C6 1.157 -0.133 -1.730 0.209 -1.181 -2.556
C7 0.941 -1.146 -2.653 -0.900 0.350 1.854
S8 1.917 -1.377 -4.108 -0.922 -0.189 -0.043
C9 -0.298 -0.963 0.132 -0.128 2.889 1.021
C10 -0.930 -0.671 1.354 -0.208 -0.578 -0.557
H11 -1.555 1.725 3.488 0.011 0.771 0.200
H12 -2.242 0.270 3.394 -1.578 -1.245 0.173
H13 0.144 2.470 1.904 -0.054 -0.372 -0.194
H14 1.233 2.013 -0.285 0.331 0.714 0.098
H15 1.913 0.591 -2.032 -0.101 0.040 0.233
H16 0.137 -1.919 -2.448 1.107 0.981 -0.398
H17 0.865 -1.826 -4.865 0.723 0.266 0.358
H18 -0.440 -1.896 -0.342 -0.003 -0.837 -0.290
H19 -1.557 -1.454 1.798 0.294 0.371 -0.018

# C=C[C@H](N/C=C/C(F)F)B(O)O

Energy above the relaxed shape: 0.448 eV

atom x y z Fx Fy Fz
C1 1.381 -2.200 1.994 0.009 -0.748 -0.819
C2 1.039 -0.931 2.084 -1.172 -0.175 -2.317
C3 0.312 -0.129 1.003 1.094 -1.037 0.573
N4 -0.335 -1.010 0.046 0.287 0.698 0.210
C5 -1.220 -0.434 -0.837 0.047 -2.187 0.148
C6 -1.422 0.828 -1.080 1.477 3.590 1.057
C7 -2.280 1.334 -2.148 -2.795 0.391 0.835
F8 -1.644 1.991 -3.104 1.083 0.734 -0.786
F9 -2.920 0.306 -2.767 -0.235 -0.445 -0.209
B10 1.457 0.746 0.347 0.221 -0.003 -1.615
O11 1.802 1.899 0.977 1.795 0.592 -1.125
O12 2.047 0.378 -0.872 -0.169 1.143 1.899
H13 1.189 -2.804 1.103 0.052 0.216 0.333
H14 1.910 -2.661 2.791 0.281 -0.385 0.481
H15 1.261 -0.396 2.930 0.575 1.250 1.930
H16 -0.364 0.520 1.530 -0.675 0.366 0.122
H17 -0.622 -1.897 0.418 -0.129 -0.084 0.056
H18 -1.777 -1.146 -1.405 -0.244 -0.420 -0.298
H19 -0.888 1.652 -0.506 -0.719 -1.186 -0.774
H20 -3.111 2.024 -1.774 1.117 -0.774 -0.304
H21 2.572 2.330 0.492 -1.537 -0.760 0.992
H22 1.625 -0.409 -1.179 -0.360 -0.778 -0.387

# CC#C/C=[O+]\[O-]

Energy above the relaxed shape: 0.259 eV

atom x y z Fx Fy Fz
C1 -1.437 -0.396 1.405 -0.571 2.524 1.850
C2 -0.357 -0.251 0.494 1.674 0.107 -1.688
C3 0.543 -0.139 -0.332 -1.739 -0.202 1.515
C4 1.546 -0.044 -1.259 2.696 -2.324 -0.225
O5 1.699 0.939 -2.047 0.773 -0.094 -0.682
O6 0.814 1.886 -1.983 -1.077 1.460 -0.103
H7 -1.846 -1.359 1.407 -0.657 -1.354 -0.135
H8 -1.092 -0.175 2.452 -0.170 -0.300 -0.873
H9 -2.229 0.382 1.221 0.662 -0.891 -0.056
H10 2.403 -0.792 -1.398 -1.591 1.075 0.396

# Fc1ccc(Cc2ccccc2)cc1

Energy above the relaxed shape: 2.248 eV

atom x y z Fx Fy Fz
F1 3.911 -0.235 -3.008 0.706 0.302 -0.506
C2 2.688 -0.090 -2.543 -0.727 -4.436 2.196
C3 1.943 1.003 -2.734 5.003 3.397 -3.321
C4 0.804 1.185 -2.185 -8.846 0.288 4.205
C5 0.125 0.151 -1.337 1.614 2.255 -2.399
C6 -1.233 0.207 -0.726 0.072 3.010 -5.614
C7 -1.204 0.166 0.643 -1.991 -3.488 8.155
C8 -2.009 -0.912 1.293 1.822 2.181 -2.277
C9 -1.927 -1.059 2.648 -1.913 -1.210 2.081
C10 -1.292 -0.174 3.515 1.229 -0.455 -0.275
C11 -0.457 0.773 2.911 -1.429 -0.264 2.744
C12 -0.471 0.958 1.600 0.216 0.286 -6.155
C13 0.854 -0.954 -1.205 1.569 -4.353 0.967
C14 2.120 -1.148 -1.783 1.636 0.968 -0.415
H15 2.446 1.860 -3.243 -0.576 -0.782 0.114
H16 0.142 2.098 -2.298 1.322 -0.863 -0.145
H17 -1.883 -0.510 -1.282 0.259 0.505 0.920
H18 -1.532 1.250 -1.007 -0.539 -0.664 -0.116
H19 -2.623 -1.572 0.657 0.468 0.332 0.498
H20 -2.539 -1.872 3.099 0.537 0.602 -0.302
H21 -1.255 -0.302 4.609 -0.299 -0.045 -0.763
H22 0.035 1.482 3.520 0.744 0.487 0.566
H23 0.152 1.710 1.085 -0.156 -0.147 0.773
H24 0.521 -1.878 -0.628 0.009 1.527 -0.540
H25 2.759 -2.017 -1.525 -0.727 0.570 -0.392

# CS/C=C/[C@H]1C[C@H]1C(C)=O

Energy above the relaxed shape: 4.279 eV

atom x y z Fx Fy Fz
C1 -1.882 2.693 0.863 0.964 5.706 3.301
S2 -2.471 2.492 -0.726 -1.661 0.775 -0.421
C3 -1.379 1.377 -1.282 2.580 -2.093 -2.261
C4 -0.269 0.812 -0.764 -2.826 4.154 5.450
C5 0.553 -0.104 -1.299 6.310 -5.048 -4.052
C6 2.173 -0.255 -0.972 -5.744 1.286 5.572
C7 1.201 -1.449 -0.630 0.387 12.233 8.265
C8 0.870 -1.461 1.025 -0.786 -7.633 -8.579
C9 0.330 -2.774 1.406 -4.058 2.566 -1.252
O10 0.953 -0.559 1.669 1.134 7.831 5.433
H11 -0.856 3.253 0.933 -1.441 -1.374 -0.502
H12 -1.878 1.929 1.581 -0.037 -1.640 0.394
H13 -2.514 3.563 1.445 0.929 -2.066 -1.710
H14 -1.401 1.114 -2.331 -1.071 0.189 -0.377
H15 -0.052 1.129 0.299 -0.081 -0.586 -1.087
H16 0.501 -0.263 -2.416 -0.485 0.004 1.222
H17 2.414 0.460 -0.037 -0.184 -2.055 -2.284
H18 2.823 -0.425 -1.697 2.650 -0.193 -3.126
H19 1.150 -2.166 -1.185 -0.397 -8.378 -5.838
H20 0.080 -2.824 2.401 -0.709 -0.099 2.289
H21 0.967 -3.466 1.168 3.825 -4.023 -1.231
H22 -0.559 -2.998 0.745 0.701 0.441 0.795